Computed bonds broken and formed (isolated molecules, 298.15 K, bond dissociation enthalpies in kJ/mol, ±2 kJ/mol)

COOc1ccccn1 (2-methylperoxypyridine) + ClCl (chlorine) → COOc1cccc(Cl)n1 + Cl (hydrogen chloride); broken C-H in COOc1ccccn1 (2-methylperoxypyridine) 451.8, Cl-Cl in ClCl (chlorine) 242.0; formed C-Cl in COOc1cccc(Cl)n1 390.0, H-Cl in Cl (hydrogen chloride) 431.1; ΔH 693.8 - 821.1 = -127.3 kJ/mol

N#COCc1ncno1 + CCl (chloromethane) → Cc1ncno1 + N#COCCl; broken C-C in N#COCc1ncno1 453.0, C-Cl in CCl (chloromethane) 349.7; formed C-C in Cc1ncno1 481.1, C-Cl in N#COCCl 346.8; ΔH 802.7 - 827.9 = -25.2 kJ/mol